Proton affinities (computed, gas phase, 298.15 K, ±0.02 eV)

O=C(C1CC1)C1CC1:

| ion formed | atom | proton affinity (eV) |
| --- | --- | --- |
| [OH+]=C(C1CC1)C1CC1 | O | 9.012 |

CON1CC(N)CC1=O:

| ion formed | atom | proton affinity (eV) |
| --- | --- | --- |
| CON1CC(N)CC1=[OH+] | O | 9.489 |
| CON1CC([NH3+])CC1=O | N | 9.198 |

FC(F)c1nc[nH]n1:

| ion formed | atom | proton affinity (eV) |
| --- | --- | --- |
| FC(F)c1n[nH]c[nH+]1 | N | 9.010 |
| FC(F)c1nc[nH][nH+]1 | N | 8.517 |

C1CC2NCNCC2N1:

| ion formed | atom | proton affinity (eV) |
| --- | --- | --- |
| C1NCC2[NH2+]CCC2N1 | N | 10.388 |
| C1CC2NC[NH2+]CC2N1 | N | 10.210 |
| C1CC2[NH2+]CNCC2N1 | N | 10.196 |